## Calculated bond strengths of COCC(=O)C=CCNC(C)=O (gas phase, 298.15 K, machine-learned potential, ±2 kJ/mol)

bond: radicals formed, bond dissociation enthalpy (kJ/mol)
C-H: COCC(=O)[C]=CCNC(C)=O + [H], 457.7
N-H: COCC(=O)C=CC[N]C(C)=O + [H], 450.2
C-H: COCC(=O)C=[C]CNC(C)=O + [H], 448.1
C-H: [CH2]C(=O)NCC=CC(=O)COC + [H], 412.4
C-H: [CH2]OCC(=O)C=CCNC(C)=O + [H], 405.2
C-N: COCC(=O)C=CC[NH] + C[C]=O, 403.2
C-C: COC[C]=O + [CH]=CCNC(C)=O, 402.3
C-C: [CH]=CC(=O)COC + [CH2]NC(C)=O, 397.4
C-C: COCC(=O)C=CCN[C]=O + [CH3], 369.8
C-O: [CH3] + CC(=O)NCC=CC(=O)C[O], 349.3
C-H: CO[CH]C(=O)C=CCNC(C)=O + [H], 346.4
C-C: [CH2]OC + CC(=O)NCC=C[C]=O, 328.4
C-O: C[O] + [CH2]C(=O)C=CCNC(C)=O, 325.5
C-N: [CH2]C=CC(=O)COC + CC([NH])=O, 322.1
C-H: COCC(=O)C=C[CH]NC(C)=O + [H], 293.4